# Interaction energies, calculated (isolated molecules, molecules kept rigid in the shapes that they have in contact, zero with the same shapes far apart, ±0.1 kcal/mol)

## hydrogen cyanide, C#N and glyoxal, O=CC=O, H···O

{"distance_angstrom": 1.73, "energy_kcal_per_mol": -1.2}
{"distance_angstrom": 1.93, "energy_kcal_per_mol": -3.2}
{"distance_angstrom": 2.13, "energy_kcal_per_mol": -3.7}
{"distance_angstrom": 2.33, "energy_kcal_per_mol": -3.4}
{"distance_angstrom": 2.53, "energy_kcal_per_mol": -3.0}
{"distance_angstrom": 2.83, "energy_kcal_per_mol": -2.3}
{"distance_angstrom": 3.13, "energy_kcal_per_mol": -1.8}
{"distance_angstrom": 3.63, "energy_kcal_per_mol": -1.1}
{"distance_angstrom": 4.13, "energy_kcal_per_mol": -0.8}
{"distance_angstrom": 5.13, "energy_kcal_per_mol": -0.4}
{"distance_angstrom": 6.13, "energy_kcal_per_mol": -0.2}
{"distance_angstrom": 8.13, "energy_kcal_per_mol": -0.1}

## ammonia, N and N-methylacetamide, CNC(C)=O, N···H

{"distance_angstrom": 1.69, "energy_kcal_per_mol": -3.1}
{"distance_angstrom": 1.89, "energy_kcal_per_mol": -5.9}
{"distance_angstrom": 2.09, "energy_kcal_per_mol": -6.6}
{"distance_angstrom": 2.29, "energy_kcal_per_mol": -6.2}
{"distance_angstrom": 2.49, "energy_kcal_per_mol": -5.5}
{"distance_angstrom": 2.79, "energy_kcal_per_mol": -4.4}
{"distance_angstrom": 3.09, "energy_kcal_per_mol": -3.4}
{"distance_angstrom": 3.59, "energy_kcal_per_mol": -2.2}
{"distance_angstrom": 4.09, "energy_kcal_per_mol": -1.5}
{"distance_angstrom": 5.09, "energy_kcal_per_mol": -0.8}
{"distance_angstrom": 6.09, "energy_kcal_per_mol": -0.4}
{"distance_angstrom": 8.09, "energy_kcal_per_mol": -0.2}

## O=CNC(=O)O and furan, c1ccoc1, H···O

{"distance_angstrom": 1.41, "energy_kcal_per_mol": -1.1}
{"distance_angstrom": 1.61, "energy_kcal_per_mol": -6.9}
{"distance_angstrom": 1.81, "energy_kcal_per_mol": -8.1}
{"distance_angstrom": 2.01, "energy_kcal_per_mol": -7.5}
{"distance_angstrom": 2.21, "energy_kcal_per_mol": -6.4}
{"distance_angstrom": 2.51, "energy_kcal_per_mol": -4.7}
{"distance_angstrom": 2.81, "energy_kcal_per_mol": -3.3}
{"distance_angstrom": 3.31, "energy_kcal_per_mol": -1.9}
{"distance_angstrom": 3.81, "energy_kcal_per_mol": -1.1}
{"distance_angstrom": 4.81, "energy_kcal_per_mol": -0.5}
{"distance_angstrom": 5.81, "energy_kcal_per_mol": -0.2}
{"distance_angstrom": 7.81, "energy_kcal_per_mol": -0.1}

## N[C@@H](F)C(=O)O and ammonia, N, H···N

{"distance_angstrom": 1.36, "energy_kcal_per_mol": -4.5}
{"distance_angstrom": 1.56, "energy_kcal_per_mol": -11.7}
{"distance_angstrom": 1.76, "energy_kcal_per_mol": -13.2}
{"distance_angstrom": 1.96, "energy_kcal_per_mol": -12.4}
{"distance_angstrom": 2.16, "energy_kcal_per_mol": -10.8}
{"distance_angstrom": 2.46, "energy_kcal_per_mol": -8.1}
{"distance_angstrom": 2.76, "energy_kcal_per_mol": -6.0}
{"distance_angstrom": 3.26, "energy_kcal_per_mol": -3.5}
{"distance_angstrom": 3.76, "energy_kcal_per_mol": -2.2}
{"distance_angstrom": 4.76, "energy_kcal_per_mol": -0.9}
{"distance_angstrom": 5.76, "energy_kcal_per_mol": -0.5}
{"distance_angstrom": 7.76, "energy_kcal_per_mol": -0.2}